**Computed geometry (isolated molecules, Å, at the energy minimum)**

25
C7H14O3S
H 2.115 -0.777 1.105
H 0.897 -0.361 -1.167
H 0.159 -2.282 0.476
H -1.485 -1.045 -0.912
H -1.221 1.428 -3.865
S -0.289 1.548 -1.760
C 1.402 -0.084 1.560
H 1.803 1.514 0.154
H 0.279 1.677 1.014
C -0.515 -1.557 0.939
H -1.700 0.156 0.353
C 0.952 0.958 0.541
C -0.980 -0.533 -0.093
H -1.930 0.190 -2.797
O 0.636 -1.923 2.963
C 0.206 0.277 -0.607
H -0.293 -0.049 -3.502
O -1.320 2.338 -1.148
C -1.010 0.669 -3.114
H -0.469 -0.212 2.597
H -1.366 -2.112 1.333
O 0.903 2.183 -2.247
H 1.090 -1.522 3.707
H 1.913 0.409 2.390
C 0.223 -0.890 2.081
SMILES: CS(=O)(=O)[C@@H]1CC[C@@H](O)CC1

27
C11H15P
H 2.094 -1.650 0.438
C 0.262 1.770 -3.213
H 0.383 2.188 -4.202
H -2.262 1.454 3.196
H 0.092 -3.310 2.392
H 1.339 -1.772 -1.165
H 2.191 2.411 -2.524
C -1.402 0.623 1.463
H 0.885 -1.751 2.697
H -2.345 0.602 0.929
C -0.023 -2.228 2.322
C 1.115 1.358 -0.997
P -0.360 -1.773 0.576
C 1.276 1.895 -2.270
C -0.056 0.689 -0.646
H -0.444 1.129 3.273
C -0.210 0.088 0.730
H 0.692 0.299 1.313
H 1.908 1.459 -0.266
H -0.863 -1.934 2.949
H -1.975 0.030 -1.354
C -1.067 0.563 -1.602
C -1.368 1.092 2.710
H -1.703 0.996 -3.601
C 1.296 -2.126 -0.136
C -0.910 1.102 -2.873
H 1.456 -3.203 -0.138
SMILES: C=C[C@H](c1ccccc1)P(C)C

42
C15H19N5O3
N 0.862 3.863 -2.649
C 1.943 -3.515 2.914
N -0.572 2.836 -1.060
H 1.814 -4.108 3.806
O 0.012 5.057 -0.978
H 4.082 -3.574 2.937
H -3.034 1.881 -0.867
C -2.770 0.931 -1.332
C 1.247 5.178 -2.701
H 1.353 1.257 -0.439
H -0.487 1.532 -2.647
N 0.798 5.950 -1.759
C 0.809 -3.058 2.233
O -0.122 -1.851 0.321
H -3.358 -1.323 0.997
H 1.645 1.478 -2.015
H 1.889 5.574 -3.469
H -1.926 0.853 1.095
H -2.510 -2.871 0.963
H -0.926 2.954 -0.126
H -1.121 -0.431 -1.468
H -2.608 -1.891 -0.504
H -1.078 -1.206 2.044
O 2.418 -1.306 -0.554
H -3.489 0.187 -0.998
C -1.219 -1.156 0.964
H 1.615 -0.848 -0.861
H -0.194 0.696 0.876
C -1.347 0.515 -0.975
H 4.306 -2.237 0.849
H -2.882 1.048 -2.410
C -1.158 0.308 0.538
N -1.496 -3.800 3.152
C -2.503 -1.856 0.579
N 1.026 1.007 -1.366
C 0.930 -2.280 1.073
C 2.214 -2.003 0.579
C -0.473 -3.455 2.732
C 0.109 3.872 -1.581
C 3.202 -3.220 2.420
C -0.331 1.487 -1.569
C 3.333 -2.475 1.257
SMILES: C[C@H](C[C@@H](C)[C@H](N)Nc1ncno1)Oc1c(O)cccc1C#N

42
C15H19N5O3
H 1.086 0.964 -2.418
H 0.183 -0.429 -3.032
H -0.570 1.175 -2.988
H -4.722 -3.226 0.157
C 0.343 -0.866 -0.335
C 2.131 2.508 -0.081
C 1.835 -0.611 -0.096
C -2.545 -0.656 -0.239
H 2.284 -0.163 -0.984
H 0.243 -1.777 -0.934
H -0.133 -1.063 0.627
H 3.982 3.673 -2.286
C 3.226 3.462 -1.549
H 0.715 1.932 1.250
H 1.861 0.495 3.061
H 3.232 0.460 1.090
H -4.917 -2.192 2.416
C -3.522 -0.631 1.984
H 3.589 -1.783 0.434
H 2.059 -2.510 0.950
C -0.418 0.225 -1.074
H -3.593 -0.164 2.955
C -4.259 -1.760 1.677
O 1.522 3.676 -0.301
C -2.669 -0.068 1.024
N 1.556 -0.100 2.301
C -1.941 1.109 1.379
C 2.546 -1.939 0.157
N 1.616 1.700 0.852
N -1.346 2.053 1.691
H 2.527 -2.557 -0.740
O -3.206 -2.367 -1.752
H 1.877 -1.035 2.509
C -4.157 -2.343 0.417
O -1.795 -0.208 -1.281
C 2.141 0.360 1.053
H -0.444 1.153 -0.511
C 0.103 0.499 -2.465
N 2.285 4.326 -1.310
C -3.308 -1.796 -0.531
H -2.587 -1.824 -2.256
N 3.189 2.300 -0.825
SMILES: C[C@@H](C[C@@H](C)Oc1c(O)cccc1C#N)[C@H](N)Nc1ncno1

20
C5H9BO5
O -0.103 -1.303 -2.318
C -0.098 1.036 1.640
H 3.101 -1.292 -0.539
H -1.894 -0.428 -2.110
H -2.156 1.906 -0.531
C -1.096 -0.792 -1.462
H -2.566 0.431 0.374
O 2.644 -0.007 1.469
O -1.209 1.697 1.272
H -0.264 -0.970 1.093
B 1.750 -0.391 0.538
H 0.705 -1.439 -1.810
C 0.203 -0.073 0.659
O 0.532 1.339 2.621
H 2.206 0.511 2.164
O 2.156 -1.118 -0.546
C -1.757 1.102 0.079
H -0.025 1.031 -1.189
C -0.608 0.341 -0.575
H -1.523 -1.581 -0.828
SMILES: O=C1OC[C@H](CO)[C@H]1B(O)O